Heats of reaction (computed, gas phase, 298.15 K, ±3 kJ/mol)

| reaction | type | heat of reaction (kJ/mol) |
| --- | --- | --- |
| CC(C)OC(=O)C[SiH3] + methane (C) ⇌ CC(=O)OC(C)C + C[SiH3] | exchange of groups with methane | 5.8 |
| CC(C)OC(=O)C[Si](C)(C)C + water (O) ⇌ 2-propanol (CC(C)O) + C[Si](C)(C)CC(=O)O | hydrolysis of the C(=O)-O bond | 19.9 |
| CC(C)OC(=O)Cc1ccc(C#N)cc1 + chlorine (ClCl) ⇌ CC(C)OC(=O)Cc1ccc(C#N)c(Cl)c1 + hydrogen chloride (Cl) | chlorination of the aromatic ring | -114.3 |
| CC(C)OC(=O)Cc1ccc(C(F)(F)F)cc1 + chlorine (ClCl) ⇌ CC(C)(Cl)OC(=O)Cc1ccc(C(F)(F)F)cc1 + hydrogen chloride (Cl) | chlorination of a saturated carbon | -119.3 |
| CC(C)OC(=O)Cc1ccc(F)cc1 + chlorine (ClCl) ⇌ CC(C)OC(=O)C(Cl)c1ccc(F)cc1 + hydrogen chloride (Cl) | chlorination of a saturated carbon | -107.1 |
| CC(C)OC(=O)Cc1ccc(N)cc1 + methane (C) ⇌ CC(C)OC=O + CCc1ccc(N)cc1 | exchange of groups with methane | 39.1 |
| CC(C)OC(=O)Cc1ccc([N+](=O)[O-])cc1 + methane (C) ⇌ ethane (CC) + CCOC(=O)Cc1ccc([N+](=O)[O-])cc1 | exchange of groups with methane | 28.5 |
| CC(C)OC(=O)Cc1ccco1 + chlorine (ClCl) ⇌ CC(C)OC(=O)C(Cl)c1ccco1 + hydrogen chloride (Cl) | chlorination of a saturated carbon | -102.4 |